Electron affinities of radicals, computed (isolated molecules, 298.15 K, from a machine-learned potential, ±0.03 eV)

| radical | anion | electron affinity (eV) |
| --- | --- | --- |
| COC(=O)OB([O])c1ncc(O)nn1 | COC(=O)OB([O-])c1ncc(O)nn1 | 3.874 |
| COC(=O)OB(O)c1ncc([O])nn1 | COC(=O)OB(O)c1ncc([O-])nn1 | 3.500 |
| COC(=O)OB([O])c1nnoc1C=C(C)S(C)(=O)=O | COC(=O)OB([O-])c1nnoc1C=C(C)S(C)(=O)=O | 4.512 |
| [CH2]S(=O)(=O)C(C)=Cc1onnc1B(O)OC(=O)OC | [CH2-]S(=O)(=O)C(C)=Cc1onnc1B(O)OC(=O)OC | 2.885 |
| COC(=O)OB(OCN)[C](C#N)N(c1nnon1)c1nnsn1 | COC(=O)OB(OCN)[C-](C#N)N(c1nnon1)c1nnsn1 | 3.161 |